Calculated geometry (isolated molecules, Å, at the energy minimum)

38
C13H17N3O3S2
H 0.5686 -0.6060 1.1506
H 0.7483 -0.9502 -5.3301
C -0.1525 1.3537 0.6024
S -1.6300 -2.0630 2.1740
H -1.0071 2.2613 -2.5148
C 0.1636 0.3137 -3.6948
N -0.7469 1.9875 -0.5642
C -0.2979 -0.1816 0.6388
C -1.5417 -0.4235 1.4887
H -1.8169 -4.1252 1.1501
S 3.8429 -1.3718 -1.8004
H -1.6846 2.5448 1.6310
H -0.3610 -0.6215 -0.3523
C -1.7170 -3.1157 0.7579
H 1.5025 1.0520 2.7083
O -2.8694 -2.1736 2.8866
H -2.3533 0.7773 3.1390
C 1.3274 2.0174 2.2244
O -0.3897 -2.3307 2.8461
C 0.4858 0.7231 -2.3959
H -0.6756 0.2617 3.3313
H -2.5920 -2.8531 0.1695
C 2.3932 -0.7138 -2.5511
O 0.0836 2.5602 2.6433
H 4.1583 -2.1303 -2.8550
C 0.9786 -0.6077 -4.3301
H 2.1201 2.7115 2.4845
C -0.4430 1.7003 -1.7696
H -0.8008 -3.0252 0.1813
N 1.2314 1.8196 0.7913
C -0.8910 1.8517 1.8969
C 1.6377 0.2052 -1.8166
H -0.7109 0.7047 -4.1959
H 1.2880 2.7351 0.3546
N 2.0808 -1.1262 -3.7784
H 1.9515 0.5139 -0.8293
H -2.4612 -0.2826 0.9170
C -1.4198 0.6070 2.6112
SMILES: CS(=O)(=O)[C@H]1C[C@H]2OCN[C@@]2(/N=C\c2ccnc(S)c2)C1

38
C13H17N3O3S2
O 1.7269 3.7979 -3.3689
C -2.6340 -0.6454 4.1347
C -2.6134 -2.9005 3.8085
H 1.7761 1.0922 -2.8018
N -0.1206 -0.2143 0.7349
H -3.8318 -4.0734 5.3417
S 0.5778 3.0916 -2.8828
O 3.0950 -0.1327 -0.5778
C -1.8228 -0.4100 3.0409
H -0.7021 1.3759 -1.0248
S -3.1175 -4.5149 4.3016
H 3.2021 -2.0961 -1.1537
H 1.4240 2.7200 -0.2471
C -1.7932 -2.7752 2.6824
C 2.5931 -1.4584 -0.5205
C 0.7306 -0.1163 -0.4365
H -0.6699 3.3749 -4.8060
H -1.5264 0.5895 2.7620
H 2.1349 0.7949 1.0091
H -1.1697 1.9003 -3.9374
C 2.0380 0.6708 -0.0709
H 1.2039 -1.3612 -1.9799
H -0.2468 -2.2676 0.5742
C 1.9745 1.9815 -0.8320
C -1.3896 -1.5075 2.2922
C -0.5248 -1.3591 1.1108
H -0.4671 0.1164 -2.2481
H 2.6192 -1.8179 0.5124
H -1.4807 -3.6516 2.1299
C 1.1546 1.6165 -2.0737
H -2.9927 0.1766 4.7396
N 1.2188 -1.3912 -0.9692
C 0.0377 0.7381 -1.5080
O -0.3520 3.7484 -2.0088
H 2.9608 2.3729 -1.0637
N -3.0325 -1.8653 4.5277
H 0.3428 1.9111 -4.9129
C -0.3231 2.4894 -4.2783
SMILES: CS(=O)(=O)[C@H]1C[C@@H]2OCN[C@]2(/N=C/c2ccnc(S)c2)C1

21
C8H7F3N2O
F 1.8756 1.5292 1.5655
H -1.5965 -2.7836 1.5313
N 0.7500 1.1094 -1.1704
O 0.3185 -0.4534 -3.3256
H 0.7455 0.9122 -2.1614
C 0.1759 0.1432 -0.4039
N 0.7979 2.4808 -0.8774
F 0.6153 0.8800 3.1715
C 0.6024 1.2456 1.8874
H -0.0673 2.7736 -0.4431
H -0.7199 -0.8239 2.7358
F -0.0791 2.4059 1.8437
C -0.1869 -1.2186 -2.5226
C 0.0237 0.1714 1.0086
H -1.2556 -2.9198 -0.9335
C -0.9118 -2.0587 -0.3740
C -0.2895 -1.0288 -1.0750
C -0.6183 -0.8771 1.6631
C -1.1032 -1.9902 0.9923
H 1.5537 2.6674 -0.2362
H -0.6303 -2.1644 -2.8759
SMILES: NNc1c(C=O)cccc1C(F)(F)F

22
C5H8N6O3
C -0.4967 -0.6809 0.6470
C 0.8222 1.8748 -1.0728
H -0.5512 0.2575 -3.1870
H 1.2818 1.3557 -1.9114
O -0.6918 -1.5219 3.3785
H -0.5689 -2.0386 2.5461
N -0.2016 -2.8070 -0.2054
C -0.2281 -1.0191 -1.6539
H -0.2266 -1.3606 -3.6255
N -0.1232 -0.6211 -2.9514
O -0.4751 1.2302 -0.8067
N 1.7244 1.9095 0.0093
H 1.3820 2.4089 0.8150
C -0.8124 -0.2371 3.0981
N -0.3987 -2.0074 0.8246
H 2.0861 1.0073 0.2768
H -0.8417 1.0961 1.5606
O -0.9854 0.6226 3.9167
N -0.1335 -2.3482 -1.4229
N -0.7189 0.1133 1.7381
C -0.3762 -0.1143 -0.6150
H 0.5336 2.8803 -1.3587
SMILES: NCOc1c(N)nnnc1NC(=O)O

12
C4H6BN
C -0.4026 -1.6533 -1.4295
H 0.2293 2.0792 1.8506
H 1.5586 -1.7120 -0.7057
H -1.5697 0.0710 0.3983
N -1.4105 -2.1601 -1.6839
H -1.5931 1.8727 2.0482
C 0.8361 -0.9761 -1.0690
B 0.6892 0.1669 0.0106
H 1.2904 -0.5517 -1.9685
H 1.6882 0.7376 0.3264
C -0.6400 0.5681 0.6559
C -0.6760 1.5578 1.5665
SMILES: C=CBCC#N

18
C5H10O3
O -0.9187 0.4302 1.0787
H -1.4722 -0.6301 -1.3806
H -1.4232 1.2207 0.8410
C -0.0468 0.1888 0.0107
H 1.2682 -1.3733 -0.5816
H -0.0496 0.0710 -2.1387
H 2.2001 -0.5043 1.5806
H 1.8182 -2.2106 1.7036
C -0.7697 0.2067 -1.3314
C -1.5603 1.4595 -1.5955
O 0.9179 1.2212 -0.0915
H -1.7693 1.6797 -2.6555
C 1.3808 -1.2232 1.5683
H -0.1807 -1.9174 0.2620
H 1.2628 1.3677 0.7929
C 0.6072 -1.1631 0.2603
O -1.9923 2.1950 -0.7367
H 0.7277 -1.0185 2.4134
SMILES: CCC(O)(O)CC=O